## Calculated isomers (isolated molecules, 298.15 K, from a machine-learned potential, ±0.3 kcal/mol)

### C14H17FN6O3

isomer,enthalpy above the lowest of these (kcal/mol)
C#C/C(=N/O)N[C@H](C(=O)C(C)(C)C)c1cc(/C(N)=N/O)c(F)nn1,0.0
C#C/C(=N\O)N[C@H](C(=O)C(C)(C)C)c1cc(/C(N)=N/O)c(F)nn1,0.8
C#C/C(=N/O)N[C@H](C(=O)C(C)(C)C)c1cc(/C(N)=N\O)c(F)nn1,6.0
C#C/C(=N\O)N[C@H](C(=O)C(C)(C)C)c1cc(/C(N)=N\O)c(F)nn1,7.0

### C12H19N3O4S2

isomer,enthalpy above the lowest of these (kcal/mol)
CC(C)[C@H]1CSC[C@@](C=O)(NS(=O)(=O)c2nocc2N)C1,0.0
CC(C)[C@H]1CSC[C@](C=O)(NS(=O)(=O)c2nocc2N)C1,1.7